Calculated tautomers (isolated molecules, 298.15 K, ±1.9 kJ/mol)

tautomer A: tautomer B, ΔH (A to B) (kJ/mol), ΔG (A to B) (kJ/mol)
CC(C)C=C(S)OCS(C)=O: CC(C)CC(=S)OCS(C)=O, -51.3, -51.0
N#CC(O)=C1CO1: N#CC(=O)C1CO1, -64.1, -63.1
COC(O)=CC(Cl)C1CCC1: COC(=O)CC(Cl)C1CCC1, -104.3, -104.4
N=C(O)c1nc(Cl)cs1: NC(=O)c1nc(Cl)cs1, -53.0, -55.2